Calculated tautomeric equilibria (gas phase, 298.15 K, from a machine-learned potential, ±1.9 kJ/mol):

tautomer A: tautomer B, ΔH (A to B) (kJ/mol), ΔG (A to B) (kJ/mol), B at equilibrium (%)
N#CC1CC(=O)N(CN)C1: N#CC1C=C(O)N(CN)C1, 98.3, 102.8, <1